# Bond lengths and angles, calculated (isolated molecules, atoms numbered as in the SMILES, hydrogens last)

## CCC(C)(C)c1ccnc(/C=C/c2cccc3cncnc23)n1

bond: length (Å)
- C1-C2: 1.523
- C2-C3: 1.540
- C3-C4: 1.526
- C3-C5: 1.532
- C3-C6: 1.518
- C6:C7: 1.394
- C7:C8: 1.386
- C8:N9: 1.332
- N9:C10: 1.342
- C10-C11: 1.466
- C11=C12: 1.342
- C12-C13: 1.462
- C13:C14: 1.383
- C14:C15: 1.408
- C15:C16: 1.372
- C16:C17: 1.411
- C17:C18: 1.414
- C18:N19: 1.311
- N19:C20: 1.361
- C20:N21: 1.309
- N21:C22: 1.363
- C10:N23: 1.336
- N23:C6: 1.334
- C22:C13: 1.429
- C22:C17: 1.412
- C1-H24: 1.089
- C1-H25: 1.089
- C1-H26: 1.090
- C2-H27: 1.093
- C2-H28: 1.090
- C4-H29: 1.089
- C4-H30: 1.091
- C4-H31: 1.090
- C5-H32: 1.091
- C5-H33: 1.088
- C5-H34: 1.091
- C7-H35: 1.078
- C8-H36: 1.083
- C11-H37: 1.082
- C12-H38: 1.081
- C14-H39: 1.081
- C15-H40: 1.081
- C16-H41: 1.082
- C18-H42: 1.085
- C20-H43: 1.082

angle: value (degrees)
- C1-C2-C3: 114.9
- C2-C3-C4: 110.7
- C2-C3-C5: 108.4
- C2-C3-C6: 108.8
- C4-C3-C5: 108.9
- C4-C3-C6: 112.1
- C5-C3-C6: 107.9
- C3-C6-C7: 124.1
- C3-C6-N23: 115.7
- C7-C6-N23: 120.3
- C6-C7-C8: 117.2
- C7-C8-N9: 123.0
- C8-N9-C10: 115.6
- N9-C10-C11: 115.8

## CCC(C)(C)c1ccnc(/C=C\c2cccc3cncnc23)n1

bond: length (Å)
- C1-C2: 1.522
- C2-C3: 1.538
- C3-C4: 1.526
- C3-C5: 1.533
- C3-C6: 1.518
- C6:C7: 1.392
- C7:C8: 1.387
- C8:N9: 1.330
- N9:C10: 1.343
- C10-C11: 1.467
- C11=C12: 1.338
- C12-C13: 1.480
- C13:C14: 1.376
- C14:C15: 1.414
- C15:C16: 1.369
- C16:C17: 1.414
- C17:C18: 1.413
- C18:N19: 1.312
- N19:C20: 1.361
- C20:N21: 1.309
- N21:C22: 1.361
- C10:N23: 1.335
- N23:C6: 1.337
- C22:C13: 1.423
- C22:C17: 1.411
- C1-H24: 1.090
- C1-H25: 1.089
- C1-H26: 1.091
- C2-H27: 1.090
- C2-H28: 1.094
- C4-H29: 1.090
- C4-H30: 1.090
- C4-H31: 1.090
- C5-H32: 1.089
- C5-H33: 1.091
- C5-H34: 1.091
- C7-H35: 1.078
- C8-H36: 1.083
- C11-H37: 1.081
- C12-H38: 1.084
- C14-H39: 1.082
- C15-H40: 1.081
- C16-H41: 1.082
- C18-H42: 1.085
- C20-H43: 1.082

angle: value (degrees)
- C1-C2-C3: 115.0
- C2-C3-C4: 110.6
- C2-C3-C5: 108.3
- C2-C3-C6: 109.4
- C4-C3-C5: 109.0
- C4-C3-C6: 112.0
- C5-C3-C6: 107.4
- C3-C6-C7: 123.9
- C3-C6-N23: 115.8
- C7-C6-N23: 120.3
- C6-C7-C8: 117.2
- C7-C8-N9: 123.0
- C8-N9-C10: 115.6
- N9-C10-C11: 114.9